A molecule relaxed and distorted: calculated positions (Å); atoms in the order of the SMILES, hydrogens last

**C#C/C=C\O[C@H](C=C)C(F)F**

Relaxed:
19
positions
C 0.918 2.195 2.884
C 1.334 1.919 1.784
C 1.824 1.620 0.485
C 1.400 0.577 -0.240
O 0.506 -0.313 0.247
C -0.146 -1.104 -0.726
C -1.306 -0.391 -1.358
C -1.733 0.806 -0.964
C -0.599 -2.348 0.016
F 0.477 -3.070 0.403
F -1.325 -3.126 -0.827
H 0.554 2.430 3.852
H 2.575 2.263 0.051
H 1.772 0.387 -1.239
H 0.567 -1.430 -1.490
H -1.797 -0.919 -2.166
H -2.574 1.276 -1.450
H -1.251 1.339 -0.156
H -1.199 -2.114 0.893

0.712 eV higher:
19
positions
C 0.918 2.195 2.884
C 1.334 1.919 1.784
C 1.824 1.620 0.485
C 1.400 0.577 -0.240
O 0.506 -0.313 0.247
C -0.146 -1.104 -0.726
C -1.306 -0.391 -1.358
C -1.733 0.806 -0.964
C -0.599 -2.348 0.016
F 0.348 -2.982 0.357
F -1.325 -3.126 -0.827
H 0.554 2.430 3.852
H 2.575 2.263 0.051
H 1.772 0.387 -1.239
H 0.567 -1.430 -1.490
H -1.797 -0.919 -2.166
H -2.574 1.276 -1.450
H -1.251 1.339 -0.156
H -1.199 -2.114 0.893